Computed tautomeric equilibria (gas phase, 298.15 K, from a machine-learned potential, ±1.5 kJ/mol)

tautomer A: tautomer B; ΔH (A to B) (kJ/mol); ΔG (A to B) (kJ/mol)
O=Cc1ccnc(S)c1: O=Cc1cc[nH]c(=S)c1; 3.1; 4.9
ON=Cc1nn[nH]n1: O=NC=C1NN=NN1; 81.7; 85.1
ON=Cc1nn[nH]n1: ON=C=C1NN=NN1; 192.2; 188.9
ON=Cc1nn[nH]n1: ON=Cc1nnn[nH]1; -9.8; -7.4
ON=Cc1nn[nH]n1: O=NCc1nnn[nH]1; 76.1; 73.5